Computed reaction enthalpies from bond strengths (gas phase, 298.15 K, bond dissociation enthalpies in kcal/mol, from a machine-learned potential, ±0.5 kcal/mol)

NC1C=CCCC1 + hydrogen bromide, Br -> NC1C=CCC(Br)C1 + hydrogen, [H][H]; broken C-H in NC1C=CCCC1 98.7, Br-H in hydrogen bromide, Br 87.2; formed C-Br in NC1C=CCC(Br)C1 71.4, H-H in hydrogen, [H][H] 104.1; ΔH 185.9 - 175.5 = 10.4 kcal/mol